# Tautomers (computed, isolated molecules, 298.15 K, from a machine-learned potential, ±0.5 kcal/mol)

tautomer A	tautomer B	ΔH (A to B) (kcal/mol)	ΔG (A to B) (kcal/mol)
CC(=O)Oc1cc(C(C)C)on1	C=C(O)Oc1cc(C(C)C)on1	22.8	23.7